Electron affinities of radicals, calculated (isolated molecules, 298.15 K, ±0.5 kcal/mol)

radical: anion | electron affinity (kcal/mol)
N#C[CH]C(O)C=CC(=O)CF: N#C[CH-]C(O)C=CC(=O)CF | 56.1
N#C[CH]C(O)C=CC=O: N#C[CH-]C(O)C=CC=O | 57.9
N#C[C](O)C=CC=O: N#C[C-](O)C=CC=O | 61.8
N#CCC(=O)C=CC[O]: N#CCC(=O)C=CC[O-] | 62.9
N#CCC(O)C=CC(=O)[CH]F: N#CCC(O)C=CC(=O)[CH-]F | 65.4
N#CC(=O)C=CC[O]: N#CC(=O)C=CC[O-] | 66.6
N#Cc1ccc(C(O)C=CC(=O)[CH]F)cc1: N#Cc1ccc(C(O)C=CC(=O)[CH-]F)cc1 | 67.0
N#CCC(=O)C=CC(O)C[O]: N#CCC(=O)C=CC(O)C[O-] | 71.0
N#CCC([O])C=CC(=O)CF: N#CCC([O-])C=CC(=O)CF | 74.9
N#CCC([O])C=CC=O: N#CCC([O-])C=CC=O | 75.8
N#CCC(=O)C=CC([O])CO: N#CCC(=O)C=CC([O-])CO | 76.4
N#C[CH]C(=O)C=CCO: N#C[CH-]C(=O)C=CCO | 76.4
N#Cc1ccc(C([O])C=CC(=O)S)cc1: N#Cc1ccc(C([O-])C=CC(=O)S)cc1 | 77.1
N#Cc1ccc(C([O])C=CC(=O)CF)cc1: N#Cc1ccc(C([O-])C=CC(=O)CF)cc1 | 77.3
N#CC([O])C=CC=O: N#CC([O-])C=CC=O | 80.0
N#C[CH]C(=O)C=CC(O)CO: N#C[CH-]C(=O)C=CC(O)CO | 80.4
N#Cc1ccc(C(O)C=CC(=O)[S])cc1: N#Cc1ccc(C(O)C=CC(=O)[S-])cc1 | 84.1